A relaxed molecule: computed positions (Å); atoms in the order of the SMILES, hydrogens last

CN(/C=C\N)CB(O)O

Angles: C1–N2–C3 112°, C1–N2–C6 112°, C3–N2–C6 111°, N2–C3–C4 121°, C3–C4–N5 124°, N2–C6–B7 112°, C6–B7–O8 119°, C6–B7–O9 121°, O8–B7–O9 120°

C3=C4 Z: N2 and N5 on the same side

atom,x (Å),y (Å),z (Å)
C1,0.480,-1.633,-1.080
N2,0.226,-0.481,-0.216
C3,-0.294,0.623,-0.954
C4,-1.592,0.686,-1.274
N5,-2.511,-0.316,-0.971
C6,1.419,-0.098,0.544
B7,1.059,0.834,1.768
O8,2.050,1.521,2.398
O9,-0.220,0.920,2.223
H10,1.288,-1.436,-1.795
H11,0.758,-2.489,-0.467
H12,-0.423,-1.877,-1.637
H13,0.390,1.403,-1.273
H14,-1.969,1.511,-1.859
H15,-2.191,-0.931,-0.236
H16,-3.450,0.008,-0.816
H17,2.185,0.353,-0.104
H18,1.869,-1.009,0.950
H19,1.717,2.017,3.148
H20,-0.789,0.395,1.651